Isomers, calculated (isolated molecules, 298.15 K)

C12H12F3N (±1.1 kJ/mol):

isomer	ΔH relative to the lowest isomer listed (kJ/mol)
N/C=C\[C@H]1C[C@@H]1c1ccc(C(F)(F)F)cc1	0.0
N/C=C/[C@H]1C[C@@H]1c1ccc(C(F)(F)F)cc1	5.6
N/C=C\[C@H]1C[C@H]1c1ccc(C(F)(F)F)cc1	6.5
N/C=C/[C@H]1C[C@H]1c1ccc(C(F)(F)F)cc1	10.3

C5H11NO (±0.7 kJ/mol):

isomer	ΔH relative to the lowest isomer listed (kJ/mol)
C/C(=N\O)C(C)C	0.0
C/C(=N/O)C(C)C	3.8

C17H16N4O (±1.3 kJ/mol):

isomer	ΔH relative to the lowest isomer listed (kJ/mol)
O/N=C/[C@H](CCc1cccc2ccccc12)c1cncnn1	0.0
O/N=C\[C@H](CCc1cccc2ccccc12)c1cncnn1	5.1

C13H23ClN2OS (±1.2 kJ/mol):

isomer	ΔH relative to the lowest isomer listed (kJ/mol)
O=C(N[C@H]1CNC[C@H](Cl)C1)[C@@H]1CCCCSCC1	0.0
O=C(N[C@H]1CNC[C@@H](Cl)C1)[C@H]1CCCCSCC1	12.3
O=C(N[C@H]1CNC[C@@H](Cl)C1)[C@@H]1CCCCSCC1	13.3
O=C(N[C@H]1CNC[C@H](Cl)C1)[C@H]1CCCCSCC1	23.4

C11H14O (±0.9 kJ/mol):

isomer	ΔH relative to the lowest isomer listed (kJ/mol)
C#CC/C=C/[C@H](C=O)C1CCC1	0.0
C#CC/C=C\[C@H](C=O)C1CCC1	7.8

C4H7NO4Si (±0.8 kJ/mol):

isomer	ΔH relative to the lowest isomer listed (kJ/mol)
O=C(/C=C(\O)[N+](=O)[O-])C[SiH3]	0.0
O=C(/C=C(/O)[N+](=O)[O-])C[SiH3]	41.3

C9H6ClNO (±2 kJ/mol):

isomer	ΔH relative to the lowest isomer listed (kJ/mol)
Oc1ncc2ccccc2c1Cl	0.0
Clc1cc(-c2ccccc2)no1	179.8

C12H14O2S (±1 kJ/mol):

isomer	ΔH relative to the lowest isomer listed (kJ/mol)
CC(=O)C/C=C\c1cccc([S@](C)=O)c1	0.0
CC(=O)C/C=C/c1cccc([S@](C)=O)c1	0.0